# Calculated vibrations (gas phase, harmonic)

## N#Cc1nccc(OC(F)(F)F)n1, C6H2F3N3O

Frequencies (harmonic, cm-1): 45, 72, 95, 140, 180, 213, 333, 348, 362, 434, 485, 504, 534, 572, 624, 649, 696, 730, 766, 798, 860, 908, 1004, 1011, 1023, 1107, 1216, 1243, 1273, 1288, 1298, 1351, 1411, 1483, 1619, 1624, 2299, 3203, 3238
Zero-point energy: 2.296 eV
Entropy at 298.15 K (vibrations below 60 cm^-1 counted as 60): 425.1 J/(mol K)
Rotational constants (GHz): 1.444, 0.551, 0.429

## NC(=O)c1ccnc(C2CCC2)n1, C9H11N3O

Frequencies (harmonic, cm-1): 29, 58, 99, 124, 155, 176, 272, 286, 306, 318, 388, 440, 514, 560, 575, 619, 658, 683, 747, 767, 799, 819, 831, 892, 910, 941, 953, 954, 1008, 1014, 1041, 1049, 1090, 1102, 1142, 1200, 1209, 1213, 1256, 1261, 1263, 1276, 1288, 1315, 1341, 1398, 1456, 1478, 1481, 1492, 1518, 1597, 1610, 1630, 1771, 3068, 3070, 3074, 3097, 3122, 3133, 3143, 3179, 3235, 3595, 3744
Zero-point energy: 5.321 eV
Entropy at 298.15 K (vibrations below 60 cm^-1 counted as 60): 444.2 J/(mol K)
Rotational constants (GHz): 1.939, 0.438, 0.378

## NC(=O)c1ccnc(CCl)n1, C6H6ClN3O

Frequencies (harmonic, cm-1): 30, 58, 105, 156, 187, 256, 319, 346, 377, 438, 501, 526, 606, 625, 654, 724, 757, 800, 829, 896, 918, 957, 1014, 1019, 1097, 1103, 1170, 1204, 1236, 1282, 1335, 1399, 1430, 1481, 1490, 1600, 1608, 1632, 1773, 3115, 3189, 3190, 3236, 3596, 3743
Zero-point energy: 3.348 eV
Entropy at 298.15 K (vibrations below 60 cm^-1 counted as 60): 417.4 J/(mol K)
Rotational constants (GHz): 1.697, 0.596, 0.469

## NC(=O)c1ccnc(F)n1, C5H4FN3O

Frequencies (harmonic, cm-1): 65, 154, 191, 211, 326, 368, 423, 450, 549, 555, 592, 631, 655, 746, 788, 811, 894, 970, 1014, 1017, 1099, 1104, 1209, 1241, 1341, 1398, 1444, 1492, 1605, 1612, 1642, 1775, 3196, 3244, 3598, 3743
Zero-point energy: 2.613 eV
Entropy at 298.15 K (vibrations below 60 cm^-1 counted as 60): 372.9 J/(mol K)
Rotational constants (GHz): 2.747, 1.012, 0.739

## NC(=O)c1ccnc(N)n1, C5H6N4O

Frequencies (harmonic, cm-1): 60, 151, 193, 193, 286, 367, 385, 389, 443, 483, 525, 558, 597, 629, 657, 753, 790, 816, 876, 959, 1011, 1013, 1058, 1101, 1136, 1209, 1251, 1362, 1400, 1479, 1494, 1596, 1619, 1632, 1651, 1772, 3182, 3247, 3600, 3614, 3745, 3748
Zero-point energy: 3.287 eV
Entropy at 298.15 K (vibrations below 60 cm^-1 counted as 60): 383.1 J/(mol K)
Rotational constants (GHz): 2.752, 1.028, 0.749

## NC(=O)c1nccc(-c2cccs2)n1, C9H7N3OS

Frequencies (harmonic, cm-1): 36, 41, 90, 100, 144, 216, 238, 278, 304, 362, 418, 427, 471, 520, 561, 592, 633, 637, 656, 696, 726, 759, 766, 829, 838, 846, 865, 878, 921, 1005, 1008, 1032, 1083, 1097, 1104, 1131, 1225, 1234, 1270, 1324, 1364, 1388, 1444, 1461, 1480, 1574, 1591, 1600, 1628, 1786, 3183, 3212, 3221, 3229, 3251, 3604, 3751
Zero-point energy: 4.099 eV
Entropy at 298.15 K (vibrations below 60 cm^-1 counted as 60): 454.2 J/(mol K)
Rotational constants (GHz): 1.399, 0.378, 0.297